## Calculated conformers (gas phase, atoms numbered as in the SMILES, hydrogens last, machine-learned potential, ±0.4 kJ/mol)

### O=C(N[C@H](O)c1nnon1)N[C@H]1C[C@H]2N[C@H]2O1

conformer	shape	energy above the lowest (kJ/mol)
1	O1-C2-N3-C4 -7°; C2-N3-C4-O5 -62°; N3-C4-O5-H20 66°; N3-C4-C6-N7 41°; O1-C2-N11-C12 -14°; hydrogen bond O5-H···O1 2.20 Å; hydrogen bond N11-H···N15 2.25 Å	0.0
2	O1-C2-N3-C4 -8°; C2-N3-C4-O5 -60°; N3-C4-O5-H20 67°; N3-C4-C6-N7 -164°; O1-C2-N11-C12 -15°; hydrogen bond O5-H···O1 2.18 Å; hydrogen bond N11-H···N15 2.25 Å	0.7
3	O1-C2-N3-C4 6°; C2-N3-C4-O5 59°; N3-C4-O5-H20 -65°; N3-C4-C6-N7 138°; O1-C2-N11-C12 -16°; hydrogen bond O5-H···O1 2.19 Å; hydrogen bond N11-H···N15 2.28 Å	9.4
4	O1-C2-N3-C4 -7°; C2-N3-C4-O5 57°; N3-C4-O5-H20 -54°; N3-C4-C6-N7 164°; O1-C2-N11-C12 174°; hydrogen bond N3-H···N15 1.93 Å; hydrogen bond O5-H···O1 1.99 Å	11.4
5	O1-C2-N3-C4 5°; C2-N3-C4-O5 -67°; N3-C4-O5-H20 64°; N3-C4-C6-N7 -106°; O1-C2-N11-C12 -175°; hydrogen bond N3-H···N15 1.90 Å; hydrogen bond O5-H···O1 2.15 Å	15.4

### O=C(N[C@H]1C[C@H]2N[C@H]2O1)N[C@@H](O)c1nnon1

conformer	shape	energy above the lowest (kJ/mol)
1	O1-C2-N3-C4 -19°; C2-N3-C4-C5 152°; O1-C2-N10-C11 8°; C2-N10-C11-O12 63°; N10-C11-O12-H27 -66°; hydrogen bond N3-H···N7 2.28 Å; hydrogen bond O12-H···O1 2.21 Å	0.0
2	O1-C2-N3-C4 -20°; C2-N3-C4-C5 153°; O1-C2-N10-C11 8°; C2-N10-C11-O12 61°; N10-C11-O12-H27 -67°; hydrogen bond N3-H···N7 2.27 Å; hydrogen bond O12-H···O1 2.19 Å	0.8
3	O1-C2-N3-C4 -13°; C2-N3-C4-C5 157°; O1-C2-N10-C11 -7°; C2-N10-C11-O12 -58°; N10-C11-O12-H27 66°; hydrogen bond N3-H···N7 2.25 Å; hydrogen bond O12-H···O1 2.19 Å	7.8
4	O1-C2-N3-C4 -154°; C2-N3-C4-C5 172°; O1-C2-N10-C11 -4°; C2-N10-C11-O12 -59°; N10-C11-O12-H27 64°; hydrogen bond N10-H···O9 2.08 Å; hydrogen bond O12-H···O1 2.19 Å	15.1
5	O1-C2-N3-C4 -174°; C2-N3-C4-C5 -61°; O1-C2-N10-C11 4°; C2-N10-C11-O12 -63°; N10-C11-O12-H27 63°; hydrogen bond N10-H···N7 1.91 Å; hydrogen bond O12-H···O1 2.11 Å	15.1

### OCCc1cc([C@H](C/C=N/O)O[C@H]2CCNN2)c[nH]1

conformer	shape	energy above the lowest (kJ/mol)
1	H20-O1-C2-C3 -50°; O1-C2-C3-C4 59°; C2-C3-C4-C5 -93°; C5-C6-C7-C8 -140°; C6-C7-C8-C9 -67°	0.0
2	H20-O1-C2-C3 -73°; O1-C2-C3-C4 -65°; C2-C3-C4-C5 -138°; C5-C6-C7-C8 -84°; C6-C7-C8-C9 -63°; hydrogen bond N19-H···O1 2.16 Å	1.5
3	H20-O1-C2-C3 73°; O1-C2-C3-C4 66°; C2-C3-C4-C5 139°; C5-C6-C7-C8 -84°; C6-C7-C8-C9 -62°; hydrogen bond N19-H···O1 2.17 Å	3.6
4	H20-O1-C2-C3 71°; O1-C2-C3-C4 -52°; C2-C3-C4-C5 -43°; C5-C6-C7-C8 52°; C6-C7-C8-C9 56°; hydrogen bond O1-H···N10 2.08 Å	7.1
5	H20-O1-C2-C3 177°; O1-C2-C3-C4 -67°; C2-C3-C4-C5 -126°; C5-C6-C7-C8 50°; C6-C7-C8-C9 61°; hydrogen bond N19-H···O1 2.21 Å	16.4

### COC[P@H]OC

conformer	shape	energy above the lowest (kJ/mol)
1	C1-O2-C3-P4 178°; O2-C3-P4-O5 63°; C3-P4-O5-C6 -58°	0.0
2	C1-O2-C3-P4 -79°; O2-C3-P4-O5 -81°; C3-P4-O5-C6 103°	7.5
3	C1-O2-C3-P4 -77°; O2-C3-P4-O5 -84°; C3-P4-O5-C6 150°	8.8
4	C1-O2-C3-P4 -178°; O2-C3-P4-O5 62°; C3-P4-O5-C6 163°	11.1
5	C1-O2-C3-P4 63°; O2-C3-P4-O5 32°; C3-P4-O5-C6 82°	11.6

### CSC(O)(O)CN

conformer	shape	energy above the lowest (kJ/mol)
1	C1-S2-C3-O4 -44°; S2-C3-O4-H11 157°; S2-C3-O5-H12 68°; S2-C3-C6-N7 -171°; C3-C6-N7-H15 164°; hydrogen bond O4-H···N7 2.06 Å	0.0
2	C1-S2-C3-O4 174°; S2-C3-O4-H11 156°; S2-C3-O5-H12 66°; S2-C3-C6-N7 -167°; C3-C6-N7-H15 164°; hydrogen bond O4-H···N7 2.09 Å	2.0
3	C1-S2-C3-O4 176°; S2-C3-O4-H11 90°; S2-C3-O5-H12 59°; S2-C3-C6-N7 -68°; C3-C6-N7-H15 74°; hydrogen bond O4-H···N7 2.09 Å	2.8
4	C1-S2-C3-O4 -62°; S2-C3-O4-H11 -154°; S2-C3-O5-H12 -87°; S2-C3-C6-N7 168°; C3-C6-N7-H15 -162°; hydrogen bond O4-H···N7 2.07 Å	8.3
5	C1-S2-C3-O4 29°; S2-C3-O4-H11 90°; S2-C3-O5-H12 41°; S2-C3-C6-N7 -76°; C3-C6-N7-H15 78°; hydrogen bond O4-H···N7 2.03 Å	10.7

### CC(=O)CC(=C=O)Cc1ccc(N)cc1

conformer	shape	energy above the lowest (kJ/mol)
1	C1-C2-C4-C5 45°; C2-C4-C5-C6 -106°; C4-C5-C8-C9 -70°; C5-C8-C9-C10 90°; C11-C12-N13-H25 -156°	0.0
2	C1-C2-C4-C5 164°; C2-C4-C5-C6 125°; C4-C5-C8-C9 -44°; C5-C8-C9-C10 106°; C11-C12-N13-H25 27°	0.1
3	C1-C2-C4-C5 -165°; C2-C4-C5-C6 -125°; C4-C5-C8-C9 45°; C5-C8-C9-C10 70°; C11-C12-N13-H25 -27°	0.9
4	C1-C2-C4-C5 131°; C2-C4-C5-C6 81°; C4-C5-C8-C9 49°; C5-C8-C9-C10 61°; C11-C12-N13-H25 156°	1.1